Computed geometry (gas phase, Å, at the energy minimum)

C=C([SiH3])/C=C/CC(=O)O, C6H10O2Si:

Rotational constants (GHz): 3.054, 0.544, 0.482

19
C=C([SiH3])/C=C/CC(=O)O
C 2.1518 -0.8566 1.8622
H -0.9497 1.3386 0.9320
O 2.8294 -1.0999 0.9004
H 0.2160 -1.4968 2.3288
H 0.4077 -1.1368 -0.2601
C 0.6646 -0.6156 1.8600
C -1.2613 0.8351 -1.1616
H -1.6482 0.1616 -3.7575
C -0.6878 0.6129 0.1652
H -1.3143 -1.6997 -2.2622
O 2.6545 -0.7940 3.1128
H 3.5977 -0.9844 3.0340
H 0.4423 0.2269 2.5134
H -2.2962 2.5917 -0.5730
Si -0.8963 -0.3200 -2.5835
C 0.1170 -0.4069 0.4870
H -2.5091 2.0899 -2.3368
C -2.0650 1.8939 -1.3707
H 0.5471 -0.3399 -2.8904

C=C([SiH3])/C=C/Cl, C4H7ClSi:

Rotational constants (GHz): 4.817, 1.007, 0.841

13
C=C([SiH3])/C=C/Cl
Cl -0.8627 -3.5490 -0.1044
H 0.3537 -1.4777 -1.5945
C 0.0212 -1.0716 -0.6453
H 1.2008 0.6492 -2.2710
C 0.2658 0.3459 -0.3899
C -0.5872 -1.8822 0.2247
C 0.8829 1.0851 -1.3305
H 0.1560 2.5810 1.1375
H 0.3977 0.5138 2.3629
H -1.7116 1.0722 1.3956
Si -0.2500 1.1660 1.2072
H -0.9522 -1.5696 1.1922
H 1.0856 2.1370 -1.1844

C=C([SiH3])/C=C/NC(C)=O, C6H11NOSi:

Rotational constants (GHz): 3.170, 0.558, 0.479

20
C=C([SiH3])/C=C/NC(C)=O
H 1.1485 1.5603 -0.5005
H 0.2567 3.3634 -1.7996
N 1.1382 -0.7585 0.7835
O -0.0451 -2.5864 1.4101
C -0.8972 1.6722 -1.2373
H 3.1389 -1.9583 1.8097
H 2.3208 -3.5269 1.9857
Si -2.5812 0.8721 -1.3547
C -0.7048 2.8626 -1.8376
C 2.2296 -2.4561 2.1398
H 2.0981 -2.2784 3.2059
H -3.4467 1.7575 -2.1555
H -0.8190 -0.7342 0.1272
H -1.4963 3.3622 -2.3785
C 1.0000 -1.9698 1.4177
H 2.0274 -0.2931 0.8172
H -3.1694 0.6815 -0.0137
C 0.0910 -0.1509 0.1025
H -2.4872 -0.4518 -2.0016
C 0.1978 1.0326 -0.5201

C=C([SiH3])/C=C/[SiH3], C4H10Si2:

Rotational constants (GHz): 4.574, 0.987, 0.827

16
C=C([SiH3])/C=C/[SiH3]
Si -2.5595 -0.8479 -1.2989
H 2.7612 2.0508 1.0508
H -3.7880 -0.1985 -0.7991
C -0.1327 -0.6468 0.1163
H 1.7030 -1.8411 1.6022
H 1.6292 2.0247 -1.0785
H 0.4275 2.6371 0.8932
C 1.0792 -0.0409 0.6716
C 1.9138 -0.7943 1.4109
C -1.0505 -0.0069 -0.6317
H 2.8204 -0.3908 1.8405
H -2.5860 -0.7881 -2.7742
Si 1.4885 1.7558 0.3664
H -0.2758 -1.7015 0.3430
H -2.5389 -2.2589 -0.8653
H -0.8913 1.0473 -0.8474

C=C([SiH3])/C=C/c1ccc(C#N)cc1, C11H11NSi:

Rotational constants (GHz): 2.603, 0.246, 0.225

24
C=C([SiH3])/C=C/c1ccc(C#N)cc1
C 2.2631 -0.5574 2.0922
C -2.9151 -2.1920 -1.7689
H -1.6809 0.9427 -3.4731
Si -2.7946 0.4492 -2.6383
C 0.6830 0.3204 0.4800
H -3.9130 0.0235 -3.4987
N 4.8030 1.0699 3.8788
H -0.6896 1.0812 -0.9967
H -3.7417 -2.2991 -2.4576
C -1.1503 -0.9386 -0.6781
H -2.6357 -3.0702 -1.1966
C 3.9196 0.9111 3.1464
C -2.2585 -1.0249 -1.6225
H 0.7887 -1.7386 1.1145
C 2.3206 1.7877 1.5101
C 2.8255 0.7139 2.2421
H 0.8697 2.4181 0.0733
H 2.6619 -1.3857 2.6593
H -0.9156 -1.8502 -0.1367
C 1.2612 1.5843 0.6403
C 1.2060 -0.7480 1.2211
H 2.7576 2.7686 1.6257
C -0.4345 0.1774 -0.4522
H -3.2305 1.5569 -1.7644

C=C([SiH3])/C=C/c1ccc(N)cc1, C10H13NSi:

Rotational constants (GHz): 2.597, 0.304, 0.273

25
C=C([SiH3])/C=C/c1ccc(N)cc1
C -1.5789 2.5737 -1.7880
H 3.3303 -3.6833 1.6230
C 0.0998 -0.5895 0.5677
H -0.5452 -3.4024 2.3355
C 1.2688 -1.2333 0.3939
H -3.1267 2.5851 -0.3002
H 0.0974 2.2804 -3.0999
C 1.7552 -2.2999 1.2605
H 1.5439 -3.9401 3.4115
H 1.9161 -0.9614 -0.4349
C 2.9382 -2.8908 1.0006
C -2.1996 2.1280 -0.6215
C 0.1644 0.9337 -1.4393
C -1.6387 1.0998 0.1213
C -0.4454 0.4814 -0.2622
H -1.5190 4.0738 -3.1549
H -0.5265 -0.8712 1.4098
H 3.5424 -2.5876 0.1521
H -2.7851 4.1797 -2.0809
Si 0.7740 -2.8754 2.7411
N -2.1645 3.5626 -2.5770
H -2.1358 0.7689 1.0245
H 0.5412 -1.7658 3.6883
H 1.0823 0.4769 -1.7827
C -0.3885 1.9569 -2.1883